Interaction energies, calculated (gas phase, molecules kept rigid in the shapes that they have in contact, zero with the same shapes far apart, ±0.1 kcal/mol):

**N#C[C@@H](O)CN and methanol (CO), H···O**

distance (Å): energy (kcal/mol)
1.40: -5.7
1.60: -12.1
1.80: -13.5
2.00: -12.7
2.20: -11.1
2.50: -8.5
2.80: -6.2
3.30: -3.5
3.80: -2.0
4.80: -0.7
5.80: -0.3
7.80: -0.1

**N#CCN=C=O and dimethyl sulfide (CSC), C···S**

2.88: -5.0
3.08: -7.1
3.28: -7.6
3.48: -7.3
3.68: -6.6
3.98: -5.4
4.28: -4.3
4.78: -2.8
5.28: -1.8
6.28: -0.8
7.28: -0.4
9.28: -0.2

**hydrogen bromide (Br) and phenol (Oc1ccccc1), Br···O**

3.00: -1.7
3.20: -3.9
3.40: -4.4
3.60: -4.1
3.80: -3.6
4.10: -2.7
4.40: -2.0
4.90: -1.2
5.40: -0.7
6.40: -0.3
7.40: -0.2
9.40: -0.1

**bromide ([Br-]) and hydrazine (NN), Br···H**

2.23: -12.0
2.43: -14.7
2.63: -15.3
2.83: -14.9
3.03: -14.0
3.33: -12.2
3.63: -10.5
4.13: -8.1
4.63: -6.4
5.63: -4.2
6.63: -2.9
8.63: -1.7

**CC(=O)C#N and hydrogen bromide (Br), O···Br**

3.05: -1.6
3.25: -3.6
3.45: -4.0
3.65: -3.8
3.85: -3.2
4.15: -2.4
4.45: -1.7
4.95: -1.0
5.45: -0.5
6.45: -0.2
7.45: 0.0
9.45: 0.0

**[SiH3]C/C=C/Br and ethylene oxide (C1CO1), Si···O**

3.21: -3.6
3.41: -4.6
3.61: -4.9
3.81: -4.7
4.01: -4.4
4.31: -3.8
4.61: -3.2
5.11: -2.3
5.61: -1.6
6.61: -0.8
7.61: -0.4
9.61: -0.1